Calculated geometry and vibrations (gas phase, Å, at the energy minimum)

CC(=O)Cc1cccc(CCl)c1, C10H11ClO

Frequencies (harmonic, cm-1): 22, 26, 37, 81, 114, 124, 235, 236, 279, 362, 397, 444, 470, 515, 540, 591, 647, 705, 730, 767, 804, 824, 886, 907, 915, 934, 963, 999, 1018, 1029, 1047, 1113, 1160, 1174, 1182, 1194, 1253, 1274, 1301, 1307, 1341, 1348, 1397, 1471, 1480, 1483, 1488, 1496, 1526, 1639, 1657, 1774, 3042, 3058, 3098, 3112, 3125, 3161, 3162, 3166, 3178, 3184, 3204
Zero-point energy: 485.7 kJ/mol
Entropy at 298.15 K (vibrations below 60 cm^-1 counted as 60): 461.2 J/(mol K)
Rotational constants (GHz): 1.295, 0.460, 0.376

23
CC(=O)Cc1cccc(CCl)c1 C10H11ClO
C -0.121 1.786 0.139
H -0.268 2.503 0.936
C 0.501 -1.091 -2.967
H 1.048 3.116 -1.066
H -0.898 -1.404 -0.686
H -1.986 -0.794 1.334
H 1.084 -1.267 3.460
C -0.475 -0.409 -0.767
H -0.313 -2.159 2.815
C 0.275 -0.076 -1.895
C -0.475 -0.041 2.663
C -0.679 0.510 0.255
H 0.835 -1.436 1.700
H 0.843 -0.633 -3.889
H -0.388 -1.683 -3.161
C 0.346 -1.302 2.665
C 0.822 1.197 -1.998
H -2.145 0.919 1.775
H 1.409 1.461 -2.868
C 0.620 2.127 -0.983
Cl 1.776 -2.266 -2.485
O -0.369 0.806 3.521
C -1.442 0.136 1.501

CS(=O)(=O)c1cc(Br)cc(NC[C@@H]2CC[C@@H](C)CC2)c1, C15H22BrNO2S

Frequencies (harmonic, cm-1): 16, 24, 29, 34, 77, 89, 108, 130, 172, 179, 210, 217, 223, 238, 247, 256, 268, 285, 307, 325, 339, 344, 395, 404, 443, 459, 464, 468, 482, 529, 545, 555, 588, 604, 632, 691, 760, 783, 800, 807, 836, 863, 874, 888, 898, 905, 932, 952, 963, 976, 978, 998, 1001, 1028, 1040, 1077, 1085, 1115, 1121, 1131, 1139, 1148, 1184, 1187, 1201, 1243, 1254, 1273, 1285, 1303, 1310, 1321, 1340, 1343, 1347, 1350, 1351, 1379, 1386, 1389, 1402, 1406, 1411, 1416, 1440, 1459, 1463, 1480, 1484, 1489, 1494, 1501, 1505, 1507, 1507, 1542, 1614, 1642, 2993, 2996, 3001, 3010, 3012, 3016, 3027, 3036, 3058, 3059, 3062, 3066, 3070, 3083, 3100, 3108, 3166, 3176, 3187, 3220, 3226, 3621
Zero-point energy: 927.0 kJ/mol
Entropy at 298.15 K (vibrations below 60 cm^-1 counted as 60): 619.2 J/(mol K)
Rotational constants (GHz): 0.298, 0.125, 0.100

42
CS(=O)(=O)c1cc(Br)cc(NC[C@@H]2CC[C@@H](C)CC2)c1 C15H22BrNO2S
H 0.079 4.401 2.109
C 1.839 -2.828 -2.442
H 3.716 -3.904 -2.293
H -0.855 -2.283 -2.986
C -1.686 -0.714 -0.929
H 0.380 -1.828 0.545
H 2.209 -3.247 -0.358
Br -0.019 4.520 -0.857
H -1.828 -0.950 1.141
H 3.881 -2.216 -2.777
H -1.076 1.831 -1.127
O -0.480 1.480 5.042
C -0.329 3.467 1.753
C 3.265 -3.110 -2.889
C -1.161 1.224 2.217
H -2.288 -1.621 -1.016
H 3.299 -3.411 -3.936
S -0.528 2.748 4.375
H 1.820 -0.827 -3.211
H -1.395 0.463 2.950
O 0.507 3.719 4.572
N -1.837 -0.236 0.433
H -2.132 0.016 -1.608
C -0.216 -1.406 -2.833
C 1.203 -1.729 -3.289
H -0.635 -0.600 -3.441
C 1.788 -2.444 -0.966
H -2.875 2.819 4.558
C -0.977 1.983 -0.063
C -0.253 -1.019 -1.357
C -2.069 3.512 4.781
C -1.318 0.971 0.845
H 1.204 -2.022 -4.341
C 0.370 -2.122 -0.507
H -0.252 -3.021 -0.586
H -2.168 4.432 4.212
C -0.493 3.198 0.405
H 1.243 -3.739 -2.573
H 0.350 -0.113 -1.227
C -0.680 2.450 2.638
H 2.424 -1.566 -0.811
H -2.026 3.722 5.848